Conformers of CS(=O)(=O)/C=C\[C@H]1C[C@H]1C=O, computed (gas phase, atoms numbered as in the SMILES, hydrogens last, ±0.004 eV)

conformer	shape	relative energy (eV)
1	C1-S2-C5-C6 -107°; C5-C6-C7-C8 150°; C8-C9-C10-O11 19°	0.000
2	C1-S2-C5-C6 -102°; C5-C6-C7-C8 151°; C8-C9-C10-O11 19°	0.000
3	C1-S2-C5-C6 109°; C5-C6-C7-C8 146°; C8-C9-C10-O11 21°	0.006
4	C1-S2-C5-C6 119°; C5-C6-C7-C8 -142°; C8-C9-C10-O11 27°	0.070
5	C1-S2-C5-C6 179°; C5-C6-C7-C8 -159°; C8-C9-C10-O11 25°	0.090